Effects of one substituent, computed (isolated molecules, 298.15 K, ±0.6 kcal/mol):

**Bond dissociation enthalpy**

| substituent | molecule | product | bond dissociation enthalpy (kcal/mol) |
| --- | --- | --- | --- |
| hydroxymethyl | O=C(O)CNCO | [CH2]C(=O)O + [NH]CO | 81.1 |
| allyl | C=CCNCC(=O)O | C=CC[NH] + [CH2]C(=O)O | 78.9 |
| methyl | CNCC(=O)O | C[NH] + [CH2]C(=O)O | 78.7 |
| dihydroxyboryl | O=C(O)CNB(O)O | [CH2]C(=O)O + [NH]B(O)O | 92.9 |
| methylsulfonyl | CS(=O)(=O)NCC(=O)O | CS([NH])(=O)=O + [CH2]C(=O)O | 83.5 |
| cyclopropyl | O=C(O)CNC1CC1 | [CH2]C(=O)O + [NH]C1CC1 | 75.3 |
| silyl | O=C(O)CN[SiH3] | [CH2]C(=O)O + [NH][SiH3] | 86.3 |
| methoxy | CONCC(=O)O | CO[NH] + [CH2]C(=O)O | 64.2 |
| aminomethyl | NCNCC(=O)O | [NH]CN + [CH2]C(=O)O | 78.7 |
| cyano | N#CNCC(=O)O | N#C[NH] + [CH2]C(=O)O | 72.4 |
| 2-furyl | O=C(O)CNc1ccco1 | [CH2]C(=O)O + [NH]c1ccco1 | 57.3 |
| 4-(trifluoromethyl)phenyl | O=C(O)CNc1ccc(C(F)(F)F)cc1 | [CH2]C(=O)O + [NH]c1ccc(C(F)(F)F)cc1 | 71.3 |

**Loss of water**

| substituent | molecule | product | reaction enthalpy (kcal/mol) |
| --- | --- | --- | --- |
| methoxy | COCC(O)(OC)OC | COC=C(OC)OC + O | 24.8 |
| methoxycarbonyl | COC(=O)CC(O)(OC)OC | COC(=O)C=C(OC)OC + O | 19.4 |
| 2-thienyl | COC(O)(Cc1cccs1)OC | COC(=Cc1cccs1)OC + O | 18.1 |
| vinyl | C=CCC(O)(OC)OC | C=CC=C(OC)OC + O | 16.5 |
| tert-butyl | COC(O)(CC(C)(C)C)OC | COC(=CC(C)(C)C)OC + O | 19.7 |
| fluoromethyl | COC(O)(CCF)OC | COC(=CCF)OC + O | 20.1 |
| H | COC(C)(O)OC | C=C(OC)OC + O | 19.8 |
| methylsulfonyl | COC(O)(CS(C)(=O)=O)OC | COC(=CS(C)(=O)=O)OC + O | 22.0 |
| 4-cyanophenyl | COC(O)(Cc1ccc(C#N)cc1)OC | COC(=Cc1ccc(C#N)cc1)OC + O | 16.8 |

**Proton affinity**

| substituent | molecule | product | proton affinity (kcal/mol) |
| --- | --- | --- | --- |
| 2-hydroxyethyl | N#Cc1ccc(C(=O)C(=O)CCO)cc1 | N#Cc1ccc(C(=O)C(=[OH+])CCO)cc1 | 195.7 |
| hydroxy | N#Cc1ccc(C(=O)C(=O)O)cc1 | N#Cc1ccc(C(=O)C(O)=[OH+])cc1 | 182.9 |
| carboxy | N#Cc1ccc(C(=O)C(=O)C(=O)O)cc1 | N#Cc1ccc(C(=O)C(=[OH+])C(=O)O)cc1 | 178.6 |
| 4-pyridyl | N#Cc1ccc(C(=O)C(=O)c2ccncc2)cc1 | N#Cc1ccc(C(=O)C(=[OH+])c2ccncc2)cc1 | 188.3 |
| H | N#Cc1ccc(C(=O)C=O)cc1 | N#Cc1ccc(C(=O)C=[OH+])cc1 | 179.6 |
| methylthio | CSC(=O)C(=O)c1ccc(C#N)cc1 | CSC(=[OH+])C(=O)c1ccc(C#N)cc1 | 194.8 |
| hydroxymethyl | N#Cc1ccc(C(=O)C(=O)CO)cc1 | N#Cc1ccc(C(=O)C(=[OH+])CO)cc1 | 186.6 |